**Computed electron affinities of radicals (gas phase, 298.15 K, machine-learned potential, ±0.5 kcal/mol)**

{"radical": "C=C(C)C1=C[C](C#N)C1", "anion": "C=C(C)C1=C[C-](C#N)C1", "electron_affinity_kcal_per_mol": 36.8}
{"radical": "C=CCC1=CC(C[NH])C1", "anion": "C=CCC1=CC(C[NH-])C1", "electron_affinity_kcal_per_mol": 18.3}